# Computed electron affinities of radicals (isolated molecules, 298.15 K, machine-learned potential, ±2 kJ/mol)

radical: anion, electron affinity (kJ/mol)
[CH2]C(=O)ON1CCC(N)CC1: [CH2-]C(=O)ON1CCC(N)CC1, 175
CC(=O)ON1CCC([NH])CC1: CC(=O)ON1CCC([NH-])CC1, 118